**Geometry and vibrations, calculated (gas phase, Å, at the energy minimum)**

CC(C)[C@H]1C[C@H]2C[C@@H]3NCCC[C@H]3N[C@@H]2C1, C14H26N2

Frequencies (harmonic, cm-1): 24, 60, 77, 108, 133, 184, 202, 221, 235, 244, 263, 329, 341, 346, 360, 377, 386, 440, 447, 467, 489, 522, 547, 592, 621, 641, 765, 780, 801, 829, 837, 890, 895, 902, 930, 936, 937, 954, 970, 980, 1006, 1022, 1048, 1061, 1070, 1080, 1095, 1103, 1124, 1143, 1152, 1163, 1167, 1173, 1188, 1198, 1202, 1209, 1230, 1248, 1264, 1276, 1291, 1296, 1302, 1313, 1322, 1324, 1336, 1342, 1354, 1367, 1369, 1377, 1379, 1392, 1398, 1400, 1405, 1407, 1420, 1424, 1482, 1486, 1491, 1492, 1495, 1496, 1497, 1500, 1505, 1510, 1512, 1519, 2900, 2929, 2932, 2991, 2996, 3005, 3011, 3017, 3021, 3025, 3026, 3029, 3044, 3050, 3076, 3079, 3083, 3092, 3094, 3095, 3099, 3102, 3115, 3116, 3520, 3521
Zero-point energy: 10.629 eV
Entropy at 298.15 K (vibrations below 60 cm^-1 counted as 60): 509.2 J/(mol K)
Rotational constants (GHz): 1.574, 0.237, 0.213

42
CC(C)[C@H]1C[C@H]2C[C@@H]3NCCC[C@H]3N[C@@H]2C1 C14H26N2
C 0.91 -3.35 -3.17
C 0.06 -3.24 -1.91
C -0.10 -4.61 -1.28
C 0.67 -2.24 -0.92
C 0.94 -0.85 -1.54
C 0.77 0.12 -0.38
C 0.59 1.60 -0.70
C -0.25 2.29 0.39
N 0.21 3.66 0.57
C -0.62 4.40 1.51
C -0.51 3.75 2.88
C -0.93 2.29 2.80
C -0.15 1.55 1.72
N -0.61 0.16 1.64
C -0.46 -0.44 0.32
C -0.23 -1.95 0.31
H 1.92 -3.69 -2.92
H 0.48 -4.08 -3.86
H 1.00 -2.40 -3.70
H -0.93 -2.86 -2.19
H 0.88 -5.03 -1.02
H -0.59 -5.30 -1.96
H -0.69 -4.57 -0.36
H 1.62 -2.66 -0.58
H 1.92 -0.78 -2.01
H 0.19 -0.63 -2.30
H 1.61 -0.01 0.31
H 1.56 2.10 -0.75
H 0.10 1.71 -1.67
H -1.31 2.26 0.09
H 0.23 4.13 -0.32
H -0.27 5.43 1.55
H -1.68 4.42 1.21
H -1.14 4.28 3.60
H 0.52 3.82 3.22
H -2.00 2.23 2.54
H -0.80 1.78 3.76
H 0.91 1.56 2.01
H -1.58 0.12 1.93
H -1.32 -0.21 -0.33
H -1.17 -2.50 0.26
H 0.26 -2.23 1.24

CC(C)[C@H]1C[C@H]2C[C@@H]3NCCC[C@@H]3N[C@@H]2C1, C14H26N2

Frequencies (harmonic, cm-1): 34, 71, 98, 117, 143, 193, 222, 225, 241, 272, 278, 315, 342, 350, 359, 378, 391, 442, 471, 486, 501, 524, 573, 615, 671, 702, 766, 790, 814, 852, 864, 873, 894, 900, 906, 930, 932, 950, 969, 984, 1003, 1009, 1031, 1044, 1056, 1074, 1081, 1098, 1117, 1133, 1148, 1154, 1166, 1172, 1174, 1186, 1198, 1204, 1232, 1245, 1260, 1286, 1286, 1299, 1301, 1312, 1326, 1338, 1341, 1345, 1353, 1357, 1366, 1377, 1382, 1390, 1392, 1404, 1407, 1415, 1421, 1422, 1476, 1480, 1487, 1492, 1495, 1498, 1500, 1502, 1506, 1511, 1512, 1519, 2915, 2930, 2974, 2993, 3004, 3010, 3015, 3018, 3021, 3025, 3028, 3032, 3040, 3045, 3054, 3082, 3085, 3090, 3093, 3095, 3098, 3101, 3116, 3118, 3484, 3517
Zero-point energy: 10.644 eV
Entropy at 298.15 K (vibrations below 60 cm^-1 counted as 60): 500.3 J/(mol K)
Rotational constants (GHz): 1.407, 0.256, 0.237

42
CC(C)[C@H]1C[C@H]2C[C@@H]3NCCC[C@@H]3N[C@@H]2C1 C14H26N2
C 0.52 -1.40 -4.39
C 0.21 -2.03 -3.04
C 0.79 -3.44 -2.99
C 0.73 -1.17 -1.89
C 0.24 0.30 -1.94
C 0.18 0.71 -0.48
C -0.59 1.95 -0.07
C -0.71 2.01 1.45
N 0.60 2.26 2.04
C 0.52 2.46 3.49
C 0.04 1.18 4.14
C -1.31 0.76 3.55
C -1.26 0.69 2.03
N -0.52 -0.50 1.59
C -0.46 -0.53 0.14
C 0.32 -1.68 -0.48
H 1.60 -1.29 -4.52
H 0.07 -0.41 -4.50
H 0.16 -2.03 -5.21
H -0.88 -2.10 -2.94
H 1.87 -3.40 -3.09
H 0.56 -3.94 -2.05
H 0.40 -4.05 -3.80
H 1.82 -1.16 -1.96
H -0.77 0.34 -2.37
H 0.88 0.94 -2.56
H 1.20 0.78 -0.09
H -1.59 1.91 -0.50
H -0.12 2.86 -0.44
H -1.42 2.80 1.72
H 1.02 3.07 1.60
H -0.18 3.28 3.74
H 1.50 2.74 3.86
H -0.06 1.33 5.22
H 0.78 0.40 3.99
H -2.06 1.50 3.84
H -1.62 -0.20 3.95
H -2.28 0.57 1.66
H 0.43 -0.43 1.95
H -1.50 -0.57 -0.21
H 1.20 -1.90 0.12
H -0.28 -2.59 -0.53